Computed positions (bohr) and forces (hartree/bohr, ±0.00018), one bond to hydrogen stretched or pressed. Atoms in the order of the SMILES, hydrogens last

molecule	bond	relaxed length (bohr)	length (bohr)	force on H, away from its neighbour (hartree/bohr)	energy above the relaxed shape (hartree)
COc1ccc(-c2ncccc2CC(=O)O)cc1	C13–H27	2.062	1.898	0.0715	0.0054
C=C[C@@H](COC)[S@@](C)=O	C3–H13	2.064	1.818	0.1211	0.0131
COc1ccc(C[C@@H](N=O)[S@@](C)=O)cc1	C15–H28	2.038	2.649	-0.0946	0.0388
C#C[C@H]1CC[C@H]([SiH3])CC1	C1–H10	2.006	1.766	0.1434	0.0152
O=C(CC(F)(F)F)/N=C/c1ccncc1	C14–H21	2.045	2.455	-0.0807	0.0203
N#CC[C@@H](C=O)/C=C\CCO	C3–H12	2.060	2.678	-0.0872	0.0365

# COc1ccc(-c2ncccc2CC(=O)O)cc1

31
positions, forces
C -6.590 7.300 0.789 -0.0002 0.0005 -0.0003
O -5.495 5.800 -1.133 0.0001 -0.0003 0.0002
C -3.960 3.884 -0.378 -0.0005 0.0005 0.0006
C -3.337 3.379 2.129 0.0001 -0.0001 -0.0002
C -1.755 1.353 2.686 0.0001 -0.0001 -0.0006
C -0.748 -0.160 0.785 0.0000 0.0001 0.0003
C 0.902 -2.317 1.465 0.0000 -0.0001 -0.0001
N 0.051 -3.762 3.370 -0.0001 0.0000 0.0002
C 1.406 -5.764 4.062 0.0007 -0.0002 -0.0003
C 3.670 -6.442 2.920 -0.0003 0.0000 0.0003
C 4.585 -4.903 1.013 -0.0002 0.0005 -0.0002
C 3.217 -2.787 0.257 -0.0016 -0.0002 0.0004
C 4.332 -1.061 -1.700 -0.0658 -0.0064 -0.0104
C 3.969 -1.966 -4.377 -0.0019 0.0001 -0.0004
O 2.704 -3.730 -5.044 -0.0001 -0.0004 -0.0004
O 5.263 -0.500 -6.012 0.0004 0.0001 0.0002
C -1.413 0.360 -1.720 0.0000 0.0000 0.0003
C -3.002 2.355 -2.299 0.0001 -0.0002 -0.0009
H -7.736 6.155 2.064 -0.0001 0.0000 0.0000
H -7.786 8.662 -0.171 0.0002 -0.0003 0.0002
H -5.148 8.298 1.873 0.0001 -0.0001 0.0000
H -4.066 4.524 3.650 -0.0001 0.0000 0.0000
H -1.300 0.929 4.631 0.0001 0.0000 0.0002
H 0.642 -6.876 5.599 -0.0002 0.0001 0.0000
H 4.692 -8.098 3.535 0.0000 -0.0001 0.0000
H 6.373 -5.322 0.114 0.0003 -0.0001 -0.0002
H 6.201 -0.878 -1.423 0.0703 0.0067 0.0109
H 3.538 0.835 -1.586 -0.0015 -0.0001 -0.0002
H 4.927 -1.167 -7.677 0.0000 0.0000 0.0002
H -0.750 -0.860 -3.220 0.0000 0.0000 -0.0001
H -3.550 2.746 -4.228 0.0001 -0.0001 0.0003

# C=C[C@@H](COC)[S@@](C)=O

21
positions, forces
C 1.134 -0.723 4.986 -0.0001 0.0010 -0.0003
C 0.719 -1.256 2.559 -0.0002 -0.0026 -0.0009
C 0.191 0.701 0.602 -0.0127 -0.1065 -0.0425
C 1.792 0.411 -1.759 -0.0014 -0.0028 -0.0003
O 1.405 -2.041 -2.720 0.0005 0.0003 -0.0007
C 2.548 -2.351 -5.108 -0.0004 -0.0002 0.0002
S -3.123 0.511 -0.448 -0.0013 -0.0022 -0.0007
C -4.452 1.978 2.309 0.0010 0.0006 0.0002
O -3.376 2.381 -2.524 0.0004 0.0004 -0.0001
H 1.112 1.206 5.669 0.0000 -0.0002 0.0002
H 1.520 -2.195 6.347 0.0001 -0.0002 0.0000
H 0.757 -3.193 1.902 0.0000 -0.0001 0.0004
H 0.410 2.380 1.263 0.0136 0.1118 0.0444
H 3.786 0.701 -1.281 0.0005 0.0002 0.0002
H 1.216 1.833 -3.146 0.0000 0.0002 -0.0001
H 2.155 -4.267 -5.726 0.0001 0.0002 -0.0001
H 4.593 -2.077 -4.991 0.0003 0.0000 -0.0001
H 1.769 -1.013 -6.476 0.0000 0.0000 0.0000
H -4.003 0.858 3.973 -0.0001 -0.0001 0.0001
H -3.695 3.885 2.459 -0.0002 0.0001 0.0002
H -6.483 2.046 2.022 -0.0001 0.0000 -0.0002

# COc1ccc(C[C@@H](N=O)[S@@](C)=O)cc1

28
positions, forces
C 2.036 -2.476 8.583 0.0003 0.0004 0.0015
O -0.140 -2.708 7.052 -0.0004 -0.0001 -0.0005
C 0.167 -2.320 4.531 0.0059 0.0003 0.0067
C -2.009 -2.539 3.058 0.0007 0.0002 -0.0019
C -1.886 -2.182 0.470 -0.0009 -0.0001 -0.0001
C 0.401 -1.597 -0.716 -0.0013 -0.0003 0.0012
C 0.514 -1.133 -3.517 -0.0001 -0.0002 0.0000
C 0.427 1.670 -4.141 0.0002 0.0005 -0.0002
N 0.765 2.299 -6.843 0.0000 0.0006 0.0007
O 0.286 0.560 -8.243 -0.0001 -0.0007 -0.0005
S -2.709 2.893 -3.187 -0.0003 0.0003 -0.0004
C -2.541 5.950 -4.672 0.0004 -0.0001 0.0005
O -4.603 1.396 -4.592 0.0002 -0.0001 0.0002
C 2.551 -1.386 0.776 0.0072 0.0008 0.0030
C 2.464 -1.743 3.386 0.0684 0.0069 0.0403
H 2.836 -0.578 8.459 -0.0003 -0.0009 0.0005
H 1.418 -2.834 10.503 -0.0008 -0.0002 0.0004
H 3.472 -3.858 8.055 -0.0003 0.0001 0.0004
H -3.773 -2.994 3.983 0.0004 0.0000 0.0002
H -3.587 -2.349 -0.656 0.0001 0.0000 0.0000
H 2.256 -1.894 -4.315 0.0003 -0.0002 -0.0001
H -1.051 -2.060 -4.479 0.0002 0.0002 0.0002
H 1.791 2.798 -3.082 -0.0001 -0.0001 0.0000
H -4.244 6.935 -4.083 -0.0002 0.0001 0.0002
H -0.874 6.949 -3.995 -0.0001 -0.0001 -0.0001
H -2.498 5.739 -6.711 0.0000 -0.0001 -0.0003
H 4.351 -0.954 -0.100 -0.0005 0.0000 -0.0002
H 4.693 -1.531 4.802 -0.0789 -0.0073 -0.0517

# C#C[C@H]1CC[C@H]([SiH3])CC1

23
positions, forces
C 0.258 -7.768 -0.975 -0.0312 0.1415 0.0153
C -0.250 -5.559 -0.738 0.0005 -0.0021 -0.0002
C -0.791 -2.866 -0.440 -0.0003 -0.0003 -0.0002
C 0.047 -1.920 2.165 0.0002 0.0004 0.0002
C -0.504 0.892 2.473 0.0004 -0.0003 0.0002
C 0.745 2.463 0.384 0.0002 0.0001 0.0000
Si 0.059 5.915 0.770 -0.0002 0.0001 0.0000
C -0.077 1.497 -2.221 0.0005 0.0004 -0.0003
C 0.466 -1.315 -2.539 -0.0002 -0.0002 0.0000
H 0.634 -9.484 -1.160 0.0306 -0.1393 -0.0151
H -2.840 -2.605 -0.588 0.0002 0.0000 0.0000
H 2.076 -2.259 2.365 -0.0001 0.0001 0.0000
H -0.900 -3.011 3.634 0.0000 -0.0001 0.0000
H -2.552 1.190 2.413 -0.0001 0.0000 0.0001
H 0.133 1.525 4.331 -0.0002 -0.0001 -0.0002
H 2.799 2.222 0.540 0.0000 0.0000 0.0000
H -2.698 6.340 0.576 0.0000 0.0000 0.0000
H 0.924 6.816 3.269 0.0000 0.0000 0.0000
H 1.332 7.403 -1.221 0.0000 0.0000 -0.0001
H 0.873 2.558 -3.715 -0.0002 -0.0002 0.0002
H -2.106 1.827 -2.458 -0.0003 -0.0001 0.0000
H 2.504 -1.645 -2.466 0.0000 0.0000 0.0000
H -0.193 -1.979 -4.376 0.0002 0.0000 0.0001

# O=C(CC(F)(F)F)/N=C/c1ccncc1

22
positions, forces
O 0.706 -1.911 -5.707 0.0001 0.0001 -0.0001
C -0.618 -2.191 -3.873 -0.0003 -0.0002 -0.0004
C -3.242 -3.323 -4.049 0.0001 0.0005 -0.0001
C -5.273 -1.600 -3.030 0.0000 -0.0006 0.0003
F -5.213 -1.401 -0.516 0.0000 0.0001 -0.0004
F -5.048 0.739 -3.972 0.0000 0.0003 0.0000
F -7.562 -2.455 -3.664 0.0001 0.0001 0.0001
N 0.193 -1.675 -1.398 0.0001 -0.0002 0.0005
C 1.060 0.533 -0.975 0.0002 0.0010 -0.0001
C 2.082 1.259 1.496 0.0000 -0.0008 0.0012
C 2.143 -0.421 3.524 -0.0002 0.0002 -0.0002
C 3.152 0.406 5.794 -0.0002 -0.0007 -0.0003
N 4.075 2.733 6.162 0.0015 0.0069 -0.0029
C 4.002 4.324 4.211 0.0265 0.0631 0.0159
C 3.028 3.684 1.854 0.0018 0.0045 0.0001
H -3.316 -5.079 -2.982 -0.0001 -0.0004 0.0002
H -3.648 -3.690 -6.027 0.0000 0.0000 0.0000
H 1.066 1.980 -2.447 0.0000 -0.0002 0.0000
H 1.409 -2.313 3.314 0.0001 -0.0001 0.0000
H 3.231 -0.847 7.408 0.0000 0.0002 -0.0002
H 4.901 6.573 4.611 -0.0296 -0.0738 -0.0136
H 3.014 5.049 0.334 0.0000 0.0000 -0.0001

# N#CC[C@@H](C=O)/C=C\CCO

22
positions, forces
N 5.391 -2.606 -3.532 0.0002 -0.0003 0.0005
C 4.551 -0.612 -3.223 -0.0030 0.0045 -0.0044
C 3.449 1.877 -2.760 -0.0211 0.0258 -0.0607
C 1.213 1.685 -0.940 -0.0020 0.0028 -0.0070
C 0.300 4.300 -0.212 -0.0004 0.0001 0.0004
O 1.156 6.229 -1.075 0.0001 0.0006 0.0003
C -0.975 0.265 -2.061 -0.0004 -0.0006 0.0007
C -2.027 -1.825 -1.119 0.0002 0.0000 0.0002
C -1.220 -3.201 1.223 0.0000 -0.0001 -0.0001
C -2.614 -2.316 3.569 0.0000 0.0004 -0.0001
O -1.851 0.217 4.072 -0.0001 0.0000 0.0002
H 2.660 2.941 -5.087 0.0262 -0.0350 0.0755
H 4.892 3.126 -1.993 -0.0017 0.0024 -0.0052
H 1.792 0.774 0.817 0.0014 -0.0005 0.0001
H -1.254 4.311 1.171 0.0001 -0.0002 -0.0001
H -1.745 1.060 -3.787 0.0004 0.0004 -0.0001
H -3.630 -2.609 -2.124 0.0000 0.0000 0.0000
H 0.804 -2.994 1.548 0.0000 0.0000 0.0000
H -1.584 -5.215 0.984 0.0001 0.0000 0.0000
H -2.133 -3.539 5.160 0.0000 -0.0001 0.0001
H -4.656 -2.407 3.262 0.0000 0.0000 0.0001
H -2.701 0.784 5.567 0.0001 -0.0001 -0.0002